Molecules relaxed and distorted: calculated positions (Å); atoms in the order of the SMILES, hydrogens last

# CSc1ccc(N=[N+]=[N-])cc1

1.324 eV higher:
Positions:
C1 1.969 1.943 -2.181
S2 2.432 0.975 -0.687
C3 0.969 0.360 -0.207
C4 1.029 -0.649 0.934
C5 -0.139 -1.127 1.473
C6 -1.365 -0.869 0.875
N7 -2.634 -1.456 1.230
N8 -2.559 -2.254 2.250
N9 -2.577 -2.957 3.084
C10 -1.452 -0.022 -0.292
C11 -0.274 0.568 -0.758
H12 2.847 2.511 -2.492
H13 1.247 2.825 -1.699
H14 1.460 1.353 -2.912
H15 1.916 -0.777 1.457
H16 -0.088 -1.876 2.258
H17 -2.371 0.282 -0.671
H18 -0.350 1.211 -1.543

Relaxed:
Positions:
C1 1.959 2.005 -2.099
S2 2.464 0.965 -0.726
C3 0.936 0.291 -0.175
C4 0.995 -0.589 0.911
C5 -0.155 -1.173 1.416
C6 -1.391 -0.882 0.837
N7 -2.621 -1.435 1.286
N8 -2.543 -2.229 2.227
N9 -2.595 -2.970 3.084
C10 -1.461 -0.010 -0.240
C11 -0.305 0.574 -0.744
H12 2.875 2.451 -2.478
H13 1.291 2.797 -1.770
H14 1.495 1.420 -2.889
H15 1.951 -0.817 1.363
H16 -0.085 -1.850 2.256
H17 -2.423 0.208 -0.679
H18 -0.388 1.248 -1.583

# O=[N+]([O-])N1CCO[C@H](C(F)(F)F)C1

Relaxed:
Positions:
O1 -1.253 -1.157 -3.020
N2 -1.100 -0.144 -2.360
O3 -1.562 0.954 -2.609
N4 -0.268 -0.242 -1.242
C5 -0.171 -1.592 -0.693
C6 0.904 -1.577 0.374
O7 0.626 -0.605 1.368
C8 0.594 0.675 0.795
C9 0.379 1.661 1.929
F10 1.349 1.575 2.832
F11 0.377 2.909 1.445
F12 -0.781 1.464 2.552
C13 -0.503 0.801 -0.250
H14 0.100 -2.277 -1.489
H15 -1.128 -1.902 -0.263
H16 1.877 -1.372 -0.081
H17 0.940 -2.537 0.881
H18 1.562 0.918 0.341
H19 -1.483 0.679 0.223
H20 -0.457 1.769 -0.735

5.600 eV higher:
Positions:
O1 -1.149 -1.115 -3.026
N2 -1.177 -0.152 -2.413
O3 -1.616 0.968 -2.641
N4 -0.332 -0.309 -1.248
C5 -0.062 -1.576 -0.771
C6 0.838 -1.555 0.492
O7 0.583 -0.624 1.348
C8 0.572 0.712 0.701
C9 0.566 1.792 1.945
F10 1.304 1.477 2.765
F11 0.330 2.919 1.388
F12 -0.769 1.583 2.512
C13 -0.439 0.823 -0.213
H14 0.102 -2.166 -1.559
H15 -1.148 -1.850 -0.272
H16 1.881 -1.322 -0.054
H17 0.931 -2.393 0.871
H18 1.448 0.945 0.384
H19 -1.414 0.731 0.316
H20 -0.370 1.842 -0.557

# CNC(=O)[C@H](N)C(C)(C)C

Relaxed:
Positions:
C1 0.777 0.771 -3.277
N2 0.082 0.846 -2.013
C3 -0.346 -0.271 -1.387
O4 -0.248 -1.386 -1.878
C5 -0.966 -0.048 -0.009
N6 -1.397 1.347 0.114
C7 0.029 -0.425 1.119
C8 0.296 -1.929 1.083
C9 -0.601 -0.088 2.473
C10 1.346 0.334 0.974
H11 0.766 1.750 -3.747
H12 0.277 0.053 -3.920
H13 1.811 0.447 -3.151
H14 0.024 1.705 -1.495
H15 -1.799 -0.758 0.051
H16 -1.774 1.515 1.036
H17 -2.150 1.529 -0.538
H18 0.717 -2.238 0.129
H19 -0.626 -2.491 1.238
H20 0.992 -2.192 1.881
H21 -0.661 0.987 2.646
H22 0.010 -0.506 3.273
H23 -1.602 -0.516 2.560
H24 1.987 0.124 1.831
H25 1.177 1.410 0.928
H26 1.880 0.028 0.075

1.820 eV higher:
Positions:
C1 0.826 0.779 -3.233
N2 0.086 0.800 -2.044
C3 -0.330 -0.308 -1.473
O4 -0.229 -1.396 -1.887
C5 -0.912 -0.041 -0.036
N6 -1.419 1.432 0.129
C7 0.022 -0.380 1.183
C8 0.293 -1.952 1.105
C9 -0.600 -0.144 2.401
C10 1.299 0.302 1.013
H11 0.736 1.755 -3.789
H12 0.308 0.009 -3.918
H13 1.811 0.433 -3.129
H14 0.048 1.656 -1.465
H15 -1.743 -0.693 0.106
H16 -1.763 1.478 0.956
H17 -2.176 1.564 -0.573
H18 0.740 -2.250 0.096
H19 -0.645 -2.480 1.239
H20 1.006 -2.267 1.809
H21 -0.679 0.966 2.707
H22 -0.002 -0.463 3.275
H23 -1.606 -0.553 2.533
H24 2.020 0.196 1.797
H25 1.135 1.395 0.971
H26 1.873 0.046 0.032

# O=C(CCF)NO

2.916 eV higher:
Positions:
O1 -0.339 -1.058 -1.340
C2 0.212 -0.783 -0.359
C3 -0.598 -0.093 0.883
C4 -1.202 1.260 0.465
F5 -0.020 2.221 0.167
N6 1.430 -0.854 -0.069
O7 2.234 -1.272 -1.305
H8 -1.574 -0.828 1.063
H9 -0.014 -0.073 1.662
H10 -1.829 1.660 1.247
H11 -1.694 1.237 -0.501
H12 1.908 -0.349 0.391
H13 1.554 -1.261 -1.919

Relaxed:
Positions:
O1 -0.360 -1.066 -1.400
C2 0.148 -0.701 -0.350
C3 -0.632 -0.098 0.788
C4 -1.182 1.250 0.385
F5 -0.119 2.125 0.192
N6 1.479 -0.857 -0.137
O7 2.214 -1.233 -1.260
H8 -1.461 -0.769 1.011
H9 -0.018 0.002 1.682
H10 -1.817 1.667 1.162
H11 -1.731 1.180 -0.552
H12 1.972 -0.165 0.405
H13 1.507 -1.332 -1.925

# N#CCC(O)(O)c1ccc(F)cc1

Relaxed:
Positions:
N1 2.739 0.790 -3.519
C2 1.916 0.338 -2.843
C3 0.874 -0.142 -1.940
C4 1.078 0.430 -0.527
O5 2.280 -0.138 -0.074
O6 1.161 1.826 -0.554
C7 -0.096 0.055 0.354
C8 -0.152 -1.223 0.905
C9 -1.237 -1.610 1.683
C10 -2.255 -0.700 1.893
F11 -3.306 -1.067 2.641
C12 -2.229 0.576 1.361
C13 -1.139 0.951 0.583
H14 0.892 -1.229 -1.896
H15 -0.096 0.180 -2.314
H16 2.448 0.212 0.806
H17 1.896 2.064 -1.132
H18 0.661 -1.914 0.734
H19 -1.297 -2.596 2.122
H20 -3.044 1.255 1.557
H21 -1.092 1.943 0.163

0.470 eV higher:
Positions:
N1 2.756 0.776 -3.508
C2 1.935 0.354 -2.837
C3 0.851 -0.160 -1.927
C4 1.033 0.419 -0.491
O5 2.303 -0.135 -0.045
O6 1.140 1.857 -0.607
C7 -0.092 0.028 0.366
C8 -0.166 -1.213 0.942
C9 -1.243 -1.582 1.668
C10 -2.254 -0.685 1.891
F11 -3.320 -1.102 2.642
C12 -2.203 0.549 1.351
C13 -1.138 0.952 0.580
H14 0.833 -1.279 -1.893
H15 -0.091 0.176 -2.323
H16 2.465 0.243 0.802
H17 1.888 2.046 -1.133
H18 0.648 -1.876 0.733
H19 -1.316 -2.596 2.078
H20 -3.044 1.288 1.553
H21 -1.120 1.940 0.161

# OCC[C@H]1CC[C@@H]1[C@@H]1CO1

4.530 eV higher:
Positions:
O1 -2.374 1.120 0.652
C2 -1.879 0.225 1.483
C3 -0.407 0.464 1.902
C4 0.405 0.495 0.647
C5 2.022 0.236 0.705
C6 2.071 -0.647 -0.426
C7 0.417 -0.730 -0.287
C8 -0.109 -0.894 -1.646
C9 -0.550 0.227 -2.549
O10 -1.543 -0.344 -1.639
H11 -2.238 0.910 -0.278
H12 -2.197 -0.719 1.028
H13 -2.637 0.287 2.297
H14 -0.103 -0.466 2.480
H15 -0.362 1.377 2.310
H16 0.163 1.316 -0.061
H17 2.164 -0.280 1.736
H18 2.511 1.227 0.700
H19 2.621 -1.661 -0.418
H20 2.207 -0.163 -1.358
H21 0.267 -1.571 0.226
H22 -0.279 -1.874 -2.012
H23 -0.493 0.098 -3.375
H24 -0.113 1.248 -2.126

Relaxed:
Positions:
O1 -2.426 1.235 0.604
C2 -1.917 0.239 1.470
C3 -0.443 0.439 1.788
C4 0.449 0.441 0.564
C5 1.975 0.318 0.783
C6 2.045 -0.651 -0.416
C7 0.513 -0.843 -0.301
C8 -0.251 -0.928 -1.587
C9 -0.461 0.223 -2.462
O10 -1.537 -0.284 -1.658
H11 -2.243 0.926 -0.290
H12 -2.070 -0.753 1.033
H13 -2.499 0.284 2.390
H14 -0.122 -0.363 2.463
H15 -0.318 1.382 2.324
H16 0.222 1.310 -0.057
H17 2.193 -0.189 1.722
H18 2.568 1.228 0.728
H19 2.674 -1.533 -0.321
H20 2.300 -0.131 -1.340
H21 0.279 -1.713 0.318
H22 -0.252 -1.902 -2.065
H23 -0.586 0.069 -3.525
H24 -0.095 1.196 -2.164